**Conformers (computed, isolated molecules, atoms numbered as in the SMILES, hydrogens last, machine-learned potential, ±0.4 kJ/mol)**

C=Cc1ncc2c(/C=C/O)c(O)nc(C(=C)[N+](=O)[O-])c2n1:

conformer  shape                                                                                              relative energy (kJ/mol)
1          C1-C2-C3-N4 -1°; C6-C7-C8-C9 177°; C8-C9-O10-H28 -180°; C7-C11-O12-H29 -178°; N13-C14-C15-C16 47°  0.00
2          C1-C2-C3-N4 -1°; C6-C7-C8-C9 41°; C8-C9-O10-H28 1°; C7-C11-O12-H29 -178°; N13-C14-C15-C16 49°      1.84
3          C1-C2-C3-N4 -175°; C6-C7-C8-C9 41°; C8-C9-O10-H28 1°; C7-C11-O12-H29 178°; N13-C14-C15-C16 -43°    2.89
4          C1-C2-C3-N4 0°; C6-C7-C8-C9 42°; C8-C9-O10-H28 -175°; C7-C11-O12-H29 178°; N13-C14-C15-C16 -46°    5.79

C=Cc1ncc2c(/C=C\O)c(O)nc(C(=C)[N+](=O)[O-])c2n1:

conformer  shape                                                                                                relative energy (kJ/mol)
1          C1-C2-C3-N4 0°; C6-C7-C8-C9 -147°; C8-C9-O10-H28 -21°; C7-C11-O12-H29 177°; N13-C14-C15-C16 -48°     0.00
2          C1-C2-C3-N4 -176°; C6-C7-C8-C9 -147°; C8-C9-O10-H28 -21°; C7-C11-O12-H29 177°; N13-C14-C15-C16 -45°  1.52
3          C1-C2-C3-N4 176°; C6-C7-C8-C9 -148°; C8-C9-O10-H28 -20°; C7-C11-O12-H29 -180°; N13-C14-C15-C16 44°   1.77
4          C1-C2-C3-N4 -1°; C6-C7-C8-C9 -148°; C8-C9-O10-H28 -20°; C7-C11-O12-H29 -180°; N13-C14-C15-C16 139°   4.37

C=Cc1ncc2ccncc2n1:

conformer  shape             relative energy (kJ/mol)
1          C1-C2-C3-N4 1°    0.00
2          C1-C2-C3-N4 179°  2.99